Calculated positions (Å) and forces (eV/Å, ±0.009), distorted molecules. Atoms in the order of the SMILES, hydrogens last

# OC/C=C/[C@H]1CO1

Energy above the relaxed shape: 3.194 eV

| atom | x (Å) | y (Å) | z (Å) | Fx (eV/Å) | Fy (eV/Å) | Fz (eV/Å) |
| --- | --- | --- | --- | --- | --- | --- |
| O1 | -1.022 | 0.941 | 2.930 | -14.351 | 4.999 | -5.074 |
| C2 | -1.129 | 1.289 | 1.458 | -3.803 | -2.608 | 2.689 |
| C3 | -0.759 | 0.077 | 0.707 | -3.481 | 2.707 | 3.795 |
| C4 | 0.037 | 0.164 | -0.232 | 9.279 | -0.052 | -5.267 |
| C5 | 0.622 | -1.089 | -0.874 | -1.672 | -1.496 | -2.004 |
| C6 | 1.292 | -0.968 | -2.266 | -2.325 | -1.853 | -0.568 |
| O7 | 2.012 | -1.224 | -1.076 | 0.449 | 0.616 | 0.158 |
| H8 | -0.269 | 0.726 | 3.102 | 13.740 | -3.794 | 2.727 |
| H9 | -2.223 | 1.524 | 1.196 | 0.989 | -0.802 | 1.194 |
| H10 | -0.766 | 2.208 | 1.202 | 2.344 | 1.978 | -0.473 |
| H11 | -1.287 | -0.789 | 0.863 | -1.177 | -1.893 | 0.776 |
| H12 | 0.840 | 1.058 | -0.370 | -2.411 | -1.736 | 0.152 |
| H13 | 0.088 | -2.173 | -0.670 | 1.161 | 2.966 | -0.340 |
| H14 | 1.029 | -1.947 | -2.928 | 1.145 | 2.595 | 1.299 |
| H15 | 1.370 | 0.048 | -2.784 | 0.112 | -1.627 | 0.935 |

# NS(=O)(=O)Cc1ccco1

Energy above the relaxed shape: 1.954 eV

| atom | x (Å) | y (Å) | z (Å) | Fx (eV/Å) | Fy (eV/Å) | Fz (eV/Å) |
| --- | --- | --- | --- | --- | --- | --- |
| N1 | -1.554 | -1.635 | -0.147 | -0.041 | 0.268 | 0.001 |
| S2 | -1.699 | -0.556 | 1.077 | 0.531 | -1.072 | 1.235 |
| O3 | -3.090 | -0.315 | 1.282 | 0.293 | 0.259 | -0.265 |
| O4 | -0.842 | -0.965 | 2.144 | -0.168 | -1.099 | 0.809 |
| C5 | -0.808 | 0.838 | 0.619 | -6.333 | 1.659 | -6.812 |
| C6 | 0.373 | 0.739 | -0.125 | 3.393 | -0.757 | 0.706 |
| C7 | 1.558 | 0.468 | 0.478 | 0.737 | -0.057 | -0.641 |
| C8 | 2.522 | 0.352 | -0.573 | 0.166 | -0.020 | 0.125 |
| C9 | 1.844 | 0.560 | -1.728 | 0.014 | -0.004 | 0.122 |
| O10 | 0.530 | 0.796 | -1.477 | -0.733 | 0.090 | 0.160 |
| H11 | -2.453 | -1.997 | -0.428 | 0.003 | 0.047 | -0.039 |
| H12 | -0.874 | -2.353 | 0.055 | 0.006 | 0.064 | 0.034 |
| H13 | -1.057 | 1.656 | 1.190 | 0.141 | 1.528 | 2.022 |
| H14 | -1.670 | 1.243 | -0.425 | 2.041 | -0.918 | 2.579 |
| H15 | 1.712 | 0.348 | 1.536 | -0.037 | -0.001 | -0.010 |
| H16 | 3.572 | 0.144 | -0.479 | 0.031 | 0.003 | -0.048 |
| H17 | 2.135 | 0.583 | -2.762 | -0.043 | 0.010 | 0.022 |

# C/N=C(\CS)CCl

Energy above the relaxed shape: 2.590 eV

| atom | x (Å) | y (Å) | z (Å) | Fx (eV/Å) | Fy (eV/Å) | Fz (eV/Å) |
| --- | --- | --- | --- | --- | --- | --- |
| C1 | -1.036 | 1.695 | 0.647 | -3.156 | -4.633 | 2.697 |
| N2 | -0.332 | 1.147 | -0.418 | 3.308 | -3.954 | -2.096 |
| C3 | 0.113 | -0.185 | -0.485 | -2.702 | 8.423 | -0.416 |
| C4 | -0.267 | -1.141 | 0.535 | 9.223 | -2.105 | -4.097 |
| S5 | 1.368 | -1.248 | 1.565 | -1.767 | 2.385 | 1.167 |
| C6 | 0.970 | -0.413 | -1.727 | 1.732 | -1.690 | 4.952 |
| Cl7 | 0.293 | -1.652 | -2.595 | -1.578 | -2.777 | -2.483 |
| H8 | -1.154 | 0.894 | 1.556 | 0.134 | 1.508 | -1.524 |
| H9 | -2.100 | 1.818 | 0.344 | 0.672 | 0.458 | 0.119 |
| H10 | -0.679 | 2.518 | 1.169 | 1.060 | 1.858 | 0.018 |
| H11 | -0.175 | -2.067 | -0.005 | -0.417 | -0.929 | 0.239 |
| H12 | -1.068 | -1.084 | 1.018 | -6.350 | 0.937 | 4.073 |
| H13 | 1.159 | 0.082 | 2.215 | 0.464 | -2.422 | -1.216 |
| H14 | 1.154 | 0.407 | -2.324 | 0.114 | 1.938 | -0.687 |
| H15 | 1.926 | -0.861 | -1.294 | -0.737 | 1.002 | -0.745 |

# CN(/C=C/c1cccs1)CF

Energy above the relaxed shape: 0.323 eV

| atom | x (Å) | y (Å) | z (Å) | Fx (eV/Å) | Fy (eV/Å) | Fz (eV/Å) |
| --- | --- | --- | --- | --- | --- | --- |
| C1 | 1.568 | -1.831 | 1.490 | -1.529 | -1.701 | -1.036 |
| N2 | 0.237 | -1.931 | 0.832 | 1.429 | -2.290 | 1.554 |
| C3 | -0.266 | -0.883 | 0.193 | -0.702 | 3.351 | -1.110 |
| C4 | 0.235 | 0.390 | 0.214 | -0.486 | -0.579 | -0.725 |
| C5 | -0.356 | 1.539 | -0.497 | 0.925 | -0.017 | 1.205 |
| C6 | 0.114 | 2.846 | -0.451 | -0.668 | -1.311 | -0.158 |
| C7 | -0.733 | 3.728 | -1.136 | -0.053 | 1.213 | -0.545 |
| C8 | -1.822 | 3.138 | -1.711 | 0.662 | -0.697 | 0.700 |
| S9 | -1.812 | 1.461 | -1.342 | -0.822 | -0.277 | -0.638 |
| C10 | -0.104 | -3.199 | 0.360 | -1.295 | -0.264 | -0.755 |
| F11 | 0.590 | -3.555 | -0.804 | 0.336 | -0.008 | -0.021 |
| H12 | 2.271 | -1.601 | 0.722 | 0.912 | 0.127 | -0.374 |
| H13 | 1.498 | -1.044 | 2.174 | 0.189 | 1.022 | 1.260 |
| H14 | 1.793 | -2.813 | 1.965 | -0.135 | 0.946 | -0.300 |
| H15 | -1.197 | -1.050 | -0.348 | 0.185 | -0.186 | 0.095 |
| H16 | 1.176 | 0.579 | 0.695 | 0.197 | 0.162 | 0.178 |
| H17 | 0.998 | 3.101 | 0.077 | 0.577 | 0.302 | 0.278 |
| H18 | -0.525 | 4.789 | -1.239 | -0.063 | -0.177 | 0.036 |
| H19 | -2.602 | 3.534 | -2.305 | -0.438 | 0.406 | -0.339 |
| H20 | 0.092 | -3.965 | 1.086 | 0.266 | -0.260 | 0.354 |
| H21 | -1.169 | -3.246 | 0.054 | 0.513 | 0.238 | 0.344 |

# CN(C)[C@H](Cl)CCCC(=O)O

Energy above the relaxed shape: 0.390 eV

| atom | x (Å) | y (Å) | z (Å) | Fx (eV/Å) | Fy (eV/Å) | Fz (eV/Å) |
| --- | --- | --- | --- | --- | --- | --- |
| C1 | 1.887 | 2.640 | 0.224 | 0.609 | 0.728 | 1.390 |
| N2 | 0.952 | 1.565 | 0.056 | -0.533 | -0.580 | -0.838 |
| C3 | -0.131 | 1.929 | -0.865 | -1.313 | -0.538 | 1.199 |
| C4 | 1.568 | 0.326 | -0.219 | -0.573 | -0.644 | 0.718 |
| Cl5 | 2.522 | 0.287 | -1.817 | -0.050 | 0.014 | 0.036 |
| C6 | 0.585 | -0.888 | -0.247 | 0.685 | 1.623 | -1.485 |
| C7 | -0.207 | -0.991 | 0.995 | -0.956 | -0.280 | 2.190 |
| C8 | -1.223 | -2.163 | 0.996 | 0.638 | 0.541 | -1.963 |
| C9 | -2.353 | -1.926 | -0.019 | 1.661 | 2.746 | 0.782 |
| O10 | -2.591 | -0.861 | -0.557 | 0.169 | -0.510 | 0.177 |
| O11 | -3.068 | -2.977 | -0.199 | 0.348 | -2.896 | 1.170 |
| H12 | 2.388 | 2.934 | -0.700 | -0.021 | 0.041 | -0.125 |
| H13 | 2.669 | 2.310 | 0.953 | -0.534 | 0.326 | -0.587 |
| H14 | 1.376 | 3.532 | 0.674 | 0.375 | -0.785 | -0.483 |
| H15 | -0.976 | 1.180 | -0.849 | 1.036 | 0.649 | 0.082 |
| H16 | 0.183 | 2.060 | -1.883 | 0.392 | 0.133 | -0.594 |
| H17 | -0.546 | 2.861 | -0.471 | 0.015 | -0.052 | -0.296 |
| H18 | 2.335 | 0.155 | 0.546 | -0.082 | 0.040 | -0.325 |
| H19 | 1.220 | -1.732 | -0.416 | 0.242 | -0.766 | -0.044 |
| H20 | -0.060 | -0.774 | -1.137 | 0.250 | -0.131 | 0.428 |
| H21 | -0.766 | -0.064 | 1.191 | 0.203 | -0.227 | -0.202 |
| H22 | 0.459 | -1.112 | 1.889 | -0.406 | 0.010 | -0.724 |
| H23 | -0.720 | -3.084 | 0.683 | -0.113 | 0.005 | 0.193 |
| H24 | -1.686 | -2.341 | 1.936 | -0.258 | -0.047 | 0.866 |
| H25 | -3.758 | -2.796 | -0.784 | -1.785 | 0.600 | -1.565 |

# COC(=O)C(=C=O)Cc1ccc(OC)cc1

Energy above the relaxed shape: 0.330 eV

| atom | x (Å) | y (Å) | z (Å) | Fx (eV/Å) | Fy (eV/Å) | Fz (eV/Å) |
| --- | --- | --- | --- | --- | --- | --- |
| C1 | -1.648 | 4.838 | 2.244 | 0.318 | -1.001 | 0.162 |
| O2 | -1.166 | 3.703 | 1.428 | -1.488 | 6.064 | -2.601 |
| C3 | -0.923 | 2.632 | 2.002 | 0.833 | -3.685 | 2.030 |
| O4 | -1.053 | 2.461 | 3.190 | 0.020 | -0.522 | 0.907 |
| C5 | -0.462 | 1.595 | 1.084 | 0.156 | -0.436 | -0.136 |
| C6 | -0.362 | 1.893 | -0.206 | 0.005 | -0.120 | 0.204 |
| O7 | -0.273 | 2.147 | -1.329 | 0.001 | 0.052 | -0.117 |
| C8 | -0.116 | 0.219 | 1.606 | 0.011 | -0.019 | -0.017 |
| C9 | 0.339 | -0.709 | 0.512 | 0.031 | 0.030 | 0.038 |
| C10 | 1.685 | -0.770 | 0.138 | -0.007 | -0.039 | -0.029 |
| C11 | 2.102 | -1.588 | -0.897 | -0.003 | 0.037 | 0.035 |
| C12 | 1.174 | -2.368 | -1.589 | -0.029 | -0.007 | 0.001 |
| O13 | 1.678 | -3.142 | -2.585 | -0.009 | -0.020 | -0.017 |
| C14 | 0.758 | -3.950 | -3.294 | 0.028 | 0.008 | -0.028 |
| C15 | -0.171 | -2.319 | -1.233 | 0.029 | 0.009 | 0.002 |
| C16 | -0.571 | -1.488 | -0.188 | -0.057 | -0.033 | -0.015 |
| H17 | -0.899 | 5.058 | 3.000 | -0.052 | -0.024 | -0.058 |
| H18 | -2.571 | 4.541 | 2.734 | 0.049 | 0.003 | -0.031 |
| H19 | -1.812 | 5.697 | 1.604 | 0.149 | -0.309 | -0.340 |
| H20 | 0.662 | 0.324 | 2.364 | -0.010 | 0.001 | -0.006 |
| H21 | -0.993 | -0.188 | 2.111 | 0.006 | 0.007 | -0.004 |
| H22 | 2.413 | -0.171 | 0.669 | 0.001 | 0.006 | 0.004 |
| H23 | 3.142 | -1.643 | -1.186 | 0.011 | -0.002 | -0.005 |
| H24 | 0.268 | -4.664 | -2.630 | -0.008 | -0.008 | 0.011 |
| H25 | 0.003 | -3.342 | -3.795 | 0.001 | 0.001 | 0.005 |
| H26 | 1.341 | -4.486 | -4.035 | -0.007 | 0.007 | 0.012 |
| H27 | -0.907 | -2.914 | -1.749 | -0.007 | -0.002 | -0.004 |
| H28 | -1.620 | -1.455 | 0.083 | 0.031 | -0.001 | -0.001 |

# C=CCc1cccc(/C=C\S(C)(=O)=O)c1

Energy above the relaxed shape: 1.782 eV

| atom | x (Å) | y (Å) | z (Å) | Fx (eV/Å) | Fy (eV/Å) | Fz (eV/Å) |
| --- | --- | --- | --- | --- | --- | --- |
| C1 | 0.763 | 1.820 | -2.600 | -0.284 | 2.638 | -0.372 |
| C2 | 1.593 | 0.942 | -2.175 | 2.784 | -2.567 | 0.495 |
| C3 | 1.390 | -0.532 | -2.248 | -1.397 | -1.388 | 0.824 |
| C4 | 1.073 | -1.102 | -0.823 | 2.285 | -0.268 | -0.924 |
| C5 | 2.095 | -1.830 | -0.109 | -0.681 | 1.936 | -3.465 |
| C6 | 1.806 | -2.222 | 1.140 | 6.900 | -3.204 | 1.182 |
| C7 | 0.654 | -1.966 | 1.686 | -4.643 | -0.936 | 6.274 |
| C8 | -0.399 | -1.274 | 1.100 | 1.645 | 0.404 | -2.425 |
| C9 | -1.620 | -1.072 | 1.808 | -0.195 | -0.533 | 0.121 |
| C10 | -2.504 | -0.105 | 1.693 | -1.347 | 2.581 | 0.102 |
| S11 | -2.409 | 1.444 | 0.748 | -1.123 | -1.078 | -0.839 |
| C12 | -0.848 | 2.168 | 1.082 | 0.361 | -2.242 | 1.694 |
| O13 | -2.513 | 1.179 | -0.665 | 0.574 | -0.219 | 0.184 |
| O14 | -3.451 | 2.281 | 1.269 | 0.388 | 0.068 | 0.704 |
| C15 | -0.139 | -0.822 | -0.248 | 0.582 | -1.614 | 2.316 |
| H16 | 0.975 | 2.877 | -2.593 | 0.029 | 0.085 | 0.171 |
| H17 | -0.124 | 1.524 | -3.025 | -2.074 | -0.529 | -0.880 |
| H18 | 2.563 | 1.189 | -1.799 | 0.402 | 0.556 | 0.395 |
| H19 | 2.138 | -1.155 | -2.757 | 0.505 | 0.641 | 0.489 |
| H20 | 0.527 | -0.740 | -2.870 | -0.554 | 0.136 | -0.042 |
| H21 | 3.036 | -1.992 | -0.656 | -0.423 | -0.114 | 0.647 |
| H22 | 2.718 | -2.822 | 1.738 | -2.811 | 1.595 | -1.436 |
| H23 | 0.479 | -2.413 | 2.826 | 0.311 | 1.329 | -3.008 |
| H24 | -1.866 | -1.835 | 2.511 | -0.081 | -0.447 | 0.546 |
| H25 | -3.400 | 0.022 | 2.327 | 0.550 | -0.543 | -0.374 |
| H26 | -0.902 | 3.014 | 0.516 | 0.126 | 2.449 | -1.443 |
| H27 | -0.015 | 1.526 | 0.750 | -0.495 | 0.234 | 0.204 |
| H28 | -0.815 | 2.399 | 2.153 | 0.130 | -0.060 | -0.329 |
| H29 | -0.881 | -0.427 | -0.849 | -1.464 | 1.090 | -0.809 |

# CP(C)C[C@H](N)c1ccco1

Energy above the relaxed shape: 5.733 eV

| atom | x (Å) | y (Å) | z (Å) | Fx (eV/Å) | Fy (eV/Å) | Fz (eV/Å) |
| --- | --- | --- | --- | --- | --- | --- |
| C1 | -0.537 | 1.244 | -3.296 | -3.445 | -13.859 | 10.199 |
| P2 | -0.180 | 1.725 | -1.591 | -1.905 | 0.892 | 0.545 |
| C3 | 1.515 | 1.916 | -1.736 | 7.233 | -0.351 | -2.130 |
| C4 | -0.244 | 0.154 | -0.663 | 0.709 | 0.819 | 0.721 |
| C5 | -0.092 | 0.370 | 0.955 | -12.998 | -3.018 | -5.933 |
| N6 | 0.977 | 0.927 | 1.264 | 11.560 | 1.961 | 3.752 |
| C7 | -0.606 | -0.969 | 1.490 | 0.692 | 4.221 | 1.491 |
| C8 | -1.511 | -1.165 | 2.454 | -0.791 | -2.212 | 1.594 |
| C9 | -1.154 | -2.505 | 2.891 | -5.265 | -3.391 | 2.511 |
| C10 | -0.169 | -2.977 | 2.098 | -0.835 | -3.452 | 4.262 |
| O11 | 0.229 | -1.974 | 1.488 | 4.868 | 2.858 | -6.546 |
| H12 | -0.045 | 0.170 | -3.544 | -0.495 | 2.488 | 0.341 |
| H13 | -1.640 | 0.890 | -3.290 | 1.410 | 0.856 | -0.070 |
| H14 | -0.431 | 1.813 | -3.942 | 2.104 | 9.748 | -10.562 |
| H15 | 2.076 | 0.894 | -2.114 | -1.402 | 1.936 | 1.035 |
| H16 | 1.995 | 2.616 | -2.567 | -1.759 | -0.929 | 1.388 |
| H17 | 2.134 | 2.242 | -0.850 | -1.195 | -0.484 | -0.553 |
| H18 | -1.177 | -0.256 | -0.924 | -1.785 | -0.351 | 0.346 |
| H19 | 0.381 | -0.618 | -1.085 | 1.143 | -0.107 | 0.115 |
| H20 | -1.023 | 1.193 | 1.095 | 1.988 | -2.254 | 0.068 |
| H21 | 1.794 | 0.222 | 1.152 | -1.334 | 1.629 | -0.154 |
| H22 | 1.079 | 1.145 | 2.263 | -0.390 | 0.196 | -0.463 |
| H23 | -2.307 | -0.588 | 2.910 | 0.352 | 0.110 | -0.561 |
| H24 | -1.900 | -3.258 | 3.502 | 2.162 | 2.245 | -1.280 |
| H25 | 0.473 | -3.865 | 2.123 | -0.621 | 0.451 | -0.116 |